## Heats of reaction, computed (isolated molecules, 298.15 K, ±0.02 to 0.05 eV)

| reaction | heat of reaction (eV) | Gibbs energy of reaction (eV) |
| --- | --- | --- |
| COC(=O)C1CC1(C(C(=O)O)c1snc(C#N)c1CN)C(C)(C)C + methane, C ⇌ methylamine, CN + COC(=O)C1CC1(C(C(=O)O)c1snc(C#N)c1C)C(C)(C)C | 0.234 | 0.104 |
| COC(=O)C1CC1(C)SB(O)O + water, O ⇌ CC1(SB(O)O)CC1C(=O)O + methanol, CO | 0.285 | 0.211 |
| COC(=O)C1CC1N + water, O ⇌ methanol, CO + NC1CC1C(=O)O | 0.210 | 0.159 |